Effects of one substituent (calculated, isolated molecules, 298.15 K, machine-learned potential, ±2 kJ/mol):

Bond dissociation enthalpy

substituent: molecule; product; bond dissociation enthalpy (kJ/mol)
hydroxy: O=C(O)CCC(=O)CO; O=C(O)CCC(=O)[CH]O + [H]; 340.5
oxiranyl: O=C(O)CCC(=O)CC1CO1; O=C(O)CCC(=O)[CH]C1CO1 + [H]; 381.0
bromo: O=C(O)CCC(=O)CBr; O=C(O)CCC(=O)[CH]Br + [H]; 384.3
benzyl: O=C(O)CCC(=O)CCc1ccccc1; O=C(O)CCC(=O)[CH]Cc1ccccc1 + [H]; 386.2
carboxymethyl: O=C(O)CCC(=O)CCC(=O)O; O=C(O)C[CH]C(=O)CCC(=O)O + [H]; 395.2
trimethylsilyl: C[Si](C)(C)CC(=O)CCC(=O)O; C[Si](C)(C)[CH]C(=O)CCC(=O)O + [H]; 403.7
H: CC(=O)CCC(=O)O; [CH2]C(=O)CCC(=O)O + [H]; 404.7

ethyl: CCCSSCC(F)F; CCCS[S] + [CH2]C(F)F; 249.0
H: CSSCC(F)F; CS[S] + [CH2]C(F)F; 249.1
propargyl: C#CCCSSCC(F)F; C#CCCS[S] + [CH2]C(F)F; 249.2
allyl: C=CCCSSCC(F)F; C=CCCS[S] + [CH2]C(F)F; 249.5
difluoromethyl: FC(F)CSSCC(F)F; [CH2]C(F)F + FC(F)CS[S]; 251.3
benzyl: FC(F)CSSCCc1ccccc1; [CH2]C(F)F + [S]SCCc1ccccc1; 253.8
methylthio: CSCSSCC(F)F; CSCS[S] + [CH2]C(F)F; 254.6

Deprotonation enthalpy

substituent: molecule; product; deprotonation enthalpy (kJ/mol)
nitro: CC(C)(C[N+](=O)[O-])C(F)(F)F; CC(C)([CH-][N+](=O)[O-])C(F)(F)F; 1452.0
formyl: CC(C)(CC=O)C(F)(F)F; CC(C)([CH-]C=O)C(F)(F)F; 1477.9
acetyl: CC(=O)CC(C)(C)C(F)(F)F; CC(=O)[CH-]C(C)(C)C(F)(F)F; 1488.6
methylsulfonyl: CC(C)(CS(C)(=O)=O)C(F)(F)F; CC(C)([CH-]S(C)(=O)=O)C(F)(F)F; 1498.9
carboxy: CC(C)(CC(=O)O)C(F)(F)F; CC(C)([CH-]C(=O)O)C(F)(F)F; 1499.8
methoxycarbonyl: COC(=O)CC(C)(C)C(F)(F)F; COC(=O)[CH-]C(C)(C)C(F)(F)F; 1512.6
cyano: CC(C)(CC#N)C(F)(F)F; CC(C)([CH-]C#N)C(F)(F)F; 1521.5
carbamoyl: CC(C)(CC(N)=O)C(F)(F)F; CC(C)([CH-]C(N)=O)C(F)(F)F; 1523.4